Electron affinities of radicals, computed (gas phase, 298.15 K, ±0.5 kcal/mol)

| radical | anion | electron affinity (kcal/mol) |
| --- | --- | --- |
| CCC=C([NH])C1CC1 | CCC=C([NH-])C1CC1 | 29.5 |
| CN(C)C=C([CH]C#N)C1CC1 | CN(C)C=C([CH-]C#N)C1CC1 | 35.2 |
| CN(C)C=C(C[O])C1CC1 | CN(C)C=C(C[O-])C1CC1 | 41.6 |
| CCC(=CC([NH])=O)C1CC1 | CCC(=CC([NH-])=O)C1CC1 | 65.7 |